## Proton affinities, calculated (gas phase, 298.15 K, ±0.6 kcal/mol)

### CC(=O)NCC(=O)Nc1cccc(Br)c1

| ion formed | atom | proton affinity (kcal/mol) |
| --- | --- | --- |
| CC(=[OH+])NCC(=O)Nc1cccc(Br)c1 | O | 217.6 |
| CC(=O)NCC(=[OH+])Nc1cccc(Br)c1 | O | 217.6 |

### CC(=O)NCC(=O)Nc1cccc(C(C)=O)c1

| ion formed | atom | proton affinity (kcal/mol) |
| --- | --- | --- |
| CC(=O)NCC(=[OH+])Nc1cccc(C(C)=O)c1 | O | 219.2 |
| CC(=O)c1cccc(NC(=O)CNC(C)=[OH+])c1 | O | 218.5 |
| CC(=O)NCC(=O)Nc1cccc(C(C)=[OH+])c1 | O | 214.7 |

### CC(=O)NCC(=O)Nc1cccc(C(C)C)c1

| ion formed | atom | proton affinity (kcal/mol) |
| --- | --- | --- |
| CC(=O)NCC(=[OH+])Nc1cccc(C(C)C)c1 | O | 221.9 |
| CC(=[OH+])NCC(=O)Nc1cccc(C(C)C)c1 | O | 221.6 |

### CC(=O)NCC(=O)Nc1cccc(C(N)=O)c1

| ion formed | atom | proton affinity (kcal/mol) |
| --- | --- | --- |
| CC(=[OH+])NCC(=O)Nc1cccc(C(N)=O)c1 | O | 225.5 |
| CC(=O)NCC(=O)Nc1cccc(C(N)=[OH+])c1 | O | 220.3 |
| CC(=O)NCC(=[OH+])Nc1cccc(C(N)=O)c1 | O | 219.4 |

### CC(=O)NCC(=O)Nc1cccc(C)c1

| ion formed | atom | proton affinity (kcal/mol) |
| --- | --- | --- |
| CC(=O)NCC(=[OH+])Nc1cccc(C)c1 | O | 221.7 |
| CC(=[OH+])NCC(=O)Nc1cccc(C)c1 | O | 221.5 |

### CC(=O)NCC(=O)Nc1cccc(CN)c1

| ion formed | atom | proton affinity (kcal/mol) |
| --- | --- | --- |
| CC(=O)NCC(=O)Nc1cccc(C[NH3+])c1 | N | 227.6 |
| CC(=O)NCC(=[OH+])Nc1cccc(CN)c1 | O | 223.5 |
| CC(=[OH+])NCC(=O)Nc1cccc(CN)c1 | O | 222.6 |